# Enthalpies of isomers, calculated (isolated molecules, 298.15 K, ±0.02 eV)

## C8H13NO2

isomer: ΔH relative to the lowest isomer listed (eV)
- C=CCC/C(=N/C)OC(C)=O: 0.000
- COC[C@@H](C#N)CCC(C)=O: 0.026
- C=CO[C@@H](C)/C=C\NC(C)=O: 0.154
- NC[C@@H](CCO)c1ccco1: 0.155
- NC(=O)/C(=C\CCO)C1CC1: 0.175
- C=CCCC(=O)C(=O)CCN: 0.301
- CN(CC1CC1)C(=O)CC=O: 0.412
- C#CC[C@@H](CCN)OC(C)=O: 0.709
- C=C(CN)CO/C=C/C(C)=O: 0.872
- COCN(C)c1cocc1C: 0.957
- C#CCN(C)C(=O)CCOC: 1.622
- C=C[C@@H]1CCC[C@H]([N+](=O)[O-])C1: 2.110

## C4H5F3N2O4

- O=C(O)CNC(=O)NOC(F)(F)F: 0.000
- COC(=O)NC(=O)NOC(F)(F)F: 0.152